Distorted molecules: computed positions (Å) and forces (meV/Å, ±9); atoms in the order of the SMILES, hydrogens last

C=C/C=C(\OC(F)(F)F)C(=O)COC

Energy above the relaxed shape: 1611 meV

atom x y z Fx Fy Fz
C1 0.623 3.389 -0.528 414 5157 -310
C2 0.303 2.273 -1.038 -2989 -5297 -3294
C3 0.614 0.970 -0.432 -106 -1204 -3
C4 0.192 -0.265 -0.880 944 2189 1889
O5 -0.562 -0.347 -2.003 -2708 -420 -923
C6 -1.956 -0.450 -1.807 932 1483 -212
F7 -2.518 -0.728 -2.964 335 117 244
F8 -2.488 0.762 -1.373 842 -1817 -398
F9 -2.278 -1.383 -0.935 34 246 161
C10 0.667 -1.588 -0.296 786 10663 3160
O11 0.514 -2.512 -0.886 -1733 -10144 -5730
C12 1.480 -1.546 0.909 1077 2022 3691
O13 0.940 -0.635 2.024 421 -2338 -2107
C14 -0.259 -1.222 2.505 482 318 -406
H15 1.251 3.444 0.299 863 98 1466
H16 0.368 4.378 -1.007 161 -1302 588
H17 -0.386 2.146 -1.962 1372 650 1559
H18 1.196 0.930 0.492 -95 240 -390
H19 2.506 -1.124 0.805 -777 -546 -481
H20 1.513 -2.578 1.227 257 -202 612
H21 -1.084 -1.199 1.818 -236 -129 -939
H22 -0.107 -2.228 2.849 131 -518 252
H23 -0.567 -0.591 3.278 -406 735 1573

O=C(O)CCCCCl

Energy above the relaxed shape: 250 meV

atom x y z Fx Fy Fz
O1 1.750 -0.951 -1.259 -349 -1615 -1047
C2 2.011 0.012 -0.626 481 1506 960
O3 3.267 0.361 -0.293 611 -520 -280
C4 1.050 1.017 -0.113 -702 550 -588
C5 -0.391 0.599 -0.326 -736 2529 2494
C6 -0.807 -0.472 0.618 -743 -2121 52
C7 -2.258 -0.960 0.394 491 -339 -210
Cl8 -3.458 0.312 0.814 142 -137 -156
H9 3.829 -0.323 -0.699 -54 319 229
H10 1.269 1.250 0.913 56 -121 573
H11 1.240 1.958 -0.631 145 -35 -186
H12 -0.585 0.346 -1.312 -182 -656 -1901
H13 -1.072 1.486 -0.089 968 -896 -448
H14 -0.173 -1.371 0.489 -245 292 -139
H15 -0.692 -0.225 1.666 9 504 183
H16 -2.494 -1.819 1.045 136 438 -384
H17 -2.408 -1.249 -0.673 -27 301 852

C=C[C@@H](OC/C=C\C(=O)O)C(=O)OC

Energy above the relaxed shape: 872 meV

atom x y z Fx Fy Fz
C1 2.272 -3.136 -0.219 4181 -613 2342
C2 1.216 -2.540 -0.584 -4969 2114 -1977
C3 0.717 -1.214 -0.013 -1622 -371 -3386
O4 0.396 -0.335 -1.148 260 -2327 472
C5 0.077 0.930 -0.726 523 2361 169
C6 -0.296 1.749 -1.962 1874 -3185 -132
C7 -0.542 3.025 -2.031 -550 1882 -1589
C8 -0.573 3.870 -0.849 -889 734 2090
O9 -0.404 3.552 0.332 115 161 -2048
O10 -0.968 5.137 -1.163 440 -501 -290
C11 -0.516 -1.425 0.814 1656 -901 1971
O12 -1.637 -1.447 0.470 -2281 234 -1222
O13 -0.144 -1.730 2.080 817 -144 -247
C14 -1.183 -2.147 2.972 -800 2927 -1050
H15 2.935 -2.680 0.561 -641 -530 -762
H16 2.613 -4.045 -0.648 97 -646 -256
H17 0.516 -2.959 -1.363 875 451 860
H18 1.443 -0.726 0.508 2082 1062 1840
H19 0.954 1.388 -0.157 -1031 -251 -683
H20 -0.788 0.998 -0.078 -225 -351 516
H21 -0.166 1.143 -2.887 -495 572 657
H22 -0.754 3.478 -3.038 250 -290 1410
H23 -0.957 5.624 -0.338 -52 133 286
H24 -0.701 -2.297 3.897 316 -415 936
H25 -1.886 -1.265 3.021 450 -1103 317
H26 -1.716 -2.970 2.577 -382 -1002 -220

CO[C@@H]1C(=O)NC(=O)[C@@H]1CCO

Energy above the relaxed shape: 6083 meV

atom x y z Fx Fy Fz
C1 -1.548 0.713 -1.957 -1757 2394 1458
O2 -0.860 0.048 -0.966 -1415 -2734 1309
C3 0.286 0.607 -0.459 -588 2850 -5219
C4 1.339 0.420 -1.573 -2324 8222 -3826
O5 1.547 1.174 -2.542 -2323 334 -430
N6 2.257 -0.344 -1.318 5803 -8794 5247
C7 2.102 -1.024 0.030 -14623 20966 -10583
O8 2.621 -1.810 0.431 12686 -18847 9679
C9 0.879 -0.063 0.583 -85 -6736 4197
C10 -0.157 -1.023 1.460 7196 2531 2907
C11 -0.924 -0.188 2.379 -3817 -681 1258
O12 -1.710 0.811 1.736 -1306 -2810 -5156
H13 -0.971 0.829 -2.799 1336 105 -2162
H14 -2.397 0.052 -2.145 -192 726 -108
H15 -1.810 1.850 -1.646 109 -2546 -368
H16 -0.009 1.655 -0.354 1046 267 442
H17 2.980 -0.752 -1.885 -182 748 -725
H18 1.355 0.560 1.237 1139 1774 1855
H19 -0.530 -1.683 0.825 -2598 -2549 -2464
H20 0.574 -1.644 2.167 -1330 1038 -1448
H21 -1.688 -0.906 2.938 1626 1339 -514
H22 -0.365 0.423 3.071 624 -594 418
H23 -1.977 0.229 0.720 974 2994 4231

O=C(/C=C\[C@@H](O)Oc1ccccc1)CF

Energy above the relaxed shape: 626 meV

atom x y z Fx Fy Fz
O1 1.006 -0.303 -2.592 90 28 -20
C2 -0.152 -0.303 -2.969 -46 -186 379
C3 -1.214 -1.173 -2.430 -1267 -1591 2107
C4 -1.348 -1.761 -1.162 7761 6196 -3474
C5 -0.256 -1.451 -0.074 -1195 -774 107
O6 1.032 -1.866 -0.372 -323 85 -222
O7 -0.347 -0.068 0.218 -123 -177 -296
C8 0.137 0.357 1.429 30 -13 -4
C9 0.944 -0.411 2.262 -1 -13 -10
C10 1.364 0.127 3.477 -7 28 1
C11 1.001 1.412 3.854 26 -9 44
C12 0.205 2.174 3.002 -6 46 15
C13 -0.227 1.651 1.794 -15 -24 -27
C14 -0.505 0.643 -4.097 -66 -27 7
F15 -1.838 0.582 -4.440 11 20 -18
H16 -2.042 -1.368 -3.097 37 128 -222
H17 -2.093 -2.310 -0.936 -5081 -3716 1474
H18 -0.561 -2.019 0.806 179 65 180
H19 1.290 -1.397 -1.183 6 -9 -3
H20 1.272 -1.393 1.961 -4 2 -1
H21 1.995 -0.468 4.123 2 -9 9
H22 1.337 1.820 4.798 -10 -10 -27
H23 -0.084 3.178 3.282 6 -21 -5
H24 -0.851 2.224 1.123 -2 1 4
H25 -0.268 1.657 -3.776 -3 -13 3
H26 0.097 0.391 -4.969 0 -5 -1

C=CC/C=C/c1cccc(F)c1

Energy above the relaxed shape: 1352 meV

atom x y z Fx Fy Fz
C1 3.469 -2.379 1.650 3235 -3895 110
C2 2.316 -1.852 1.778 -2960 1896 1674
C3 2.055 -0.353 1.709 1464 -1682 -3529
C4 1.080 -0.141 0.611 -487 640 -3974
C5 -0.143 0.429 0.684 1208 826 374
C6 -1.083 0.814 -0.403 1583 -2599 2166
C7 -2.258 1.449 0.015 437 -174 -4702
C8 -3.136 1.756 -1.032 -1390 -84 598
C9 -2.981 1.234 -2.334 -865 1446 495
C10 -1.852 0.533 -2.602 1579 -1535 -296
F11 -1.691 0.059 -3.875 34 233 732
C12 -0.859 0.206 -1.633 -3900 2864 -1563
H13 4.354 -1.851 1.436 790 847 -388
H14 3.673 -3.484 1.829 -587 1477 -344
H15 1.503 -2.469 2.148 -196 126 -362
H16 1.679 0.036 2.566 -994 1007 2778
H17 3.004 0.156 1.427 -526 -269 360
H18 1.426 -0.351 -0.526 -457 0 2873
H19 -0.366 0.871 1.638 -472 -142 566
H20 -2.350 1.817 0.962 -343 772 2269
H21 -4.060 2.323 -0.807 666 -327 -231
H22 -3.688 1.498 -3.132 406 -312 489
H23 -0.022 -0.265 -2.001 1775 -1116 -96

CO/C(COc1ccccc1)=N/CBr

Energy above the relaxed shape: 1402 meV

atom x y z Fx Fy Fz
C1 -0.292 -2.843 -2.150 -10 34 -18
O2 0.652 -2.149 -1.331 13 24 28
C3 0.638 -0.810 -1.425 -59 -2 -62
C4 1.746 -0.231 -0.571 16 7 38
O5 1.376 0.944 0.114 22 125 -4
C6 0.453 0.823 1.116 705 145 -757
C7 -0.124 -0.378 1.516 3153 1343 -3268
C8 -0.963 -0.181 2.495 -4667 -10324 3156
C9 -1.404 0.814 3.191 -421 4866 1446
C10 -0.821 2.010 2.776 -74 1012 288
C11 0.103 2.018 1.744 9 120 12
N12 -0.202 -0.228 -2.178 49 -30 44
C13 -0.229 1.194 -2.303 -3 14 -16
Br14 1.386 1.934 -3.163 -5 -2 -3
H15 -0.116 -3.895 -1.959 4 -31 5
H16 -1.306 -2.561 -1.876 -3 -2 0
H17 -0.129 -2.602 -3.197 -4 -1 7
H18 2.092 -1.001 0.120 -4 10 -13
H19 2.568 0.060 -1.222 -1 -6 4
H20 0.128 -1.313 1.039 -282 -42 311
H21 -1.499 -1.302 2.869 1433 3003 -1006
H22 -2.123 0.808 3.997 83 -367 -168
H23 -1.085 2.939 3.261 58 123 -42
H24 0.572 2.934 1.412 -13 -25 6
H25 -0.310 1.721 -1.359 2 6 3
H26 -1.022 1.479 -2.981 -1 -2 8

COC/C=C/OCOC(C)=O

Energy above the relaxed shape: 1527 meV

atom x y z Fx Fy Fz
C1 -1.097 -2.011 1.278 3103 -1313 4626
O2 -1.437 -1.333 2.553 523 -1713 -2241
C3 -1.717 -0.010 2.282 31 1604 -1660
C4 -0.518 0.821 1.796 611 -2874 7071
C5 -0.374 1.320 0.656 -3788 -3 -4775
O6 0.579 2.105 0.333 4933 3201 -3001
C7 0.942 2.180 -1.111 -5023 -2842 2183
O8 1.601 1.042 -1.512 1569 474 543
C9 0.889 0.045 -1.984 -2102 -1933 -1637
C10 1.797 -1.134 -2.323 -580 307 123
O11 -0.320 0.085 -2.177 1654 -96 389
H12 -1.866 -2.015 0.616 -2192 235 -1955
H13 -0.148 -1.623 0.931 -177 537 -573
H14 -0.805 -3.044 1.607 -753 729 -420
H15 -2.071 0.324 3.236 -433 843 238
H16 -2.492 0.124 1.451 455 -331 1159
H17 0.354 0.937 2.531 -1356 -131 -967
H18 -1.159 1.223 -0.119 265 -185 410
H19 1.496 2.975 -1.315 2702 3263 -21
H20 -0.014 2.268 -1.655 329 -131 176
H21 1.301 -1.943 -2.821 -769 61 -508
H22 2.618 -0.811 -2.955 253 48 410
H23 2.093 -1.600 -1.399 746 249 431